**Computed conformers (isolated molecules, atoms numbered as in the SMILES, hydrogens last, ±0.1 kcal/mol)**

O=C(O)C[C@@H]1CC[C@H](CCl)C1

| conformer | shape | relative energy (kcal/mol) |
| --- | --- | --- |
| 1 | O1-C2-O3-H12 0°; O1-C2-C4-C5 10°; C2-C4-C5-C6 -176°; C7-C8-C9-Cl10 -58° | 0.00 |
| 2 | O1-C2-O3-H12 -1°; O1-C2-C4-C5 -12°; C2-C4-C5-C6 -69°; C7-C8-C9-Cl10 -58° | 0.16 |
| 3 | O1-C2-O3-H12 -1°; O1-C2-C4-C5 -8°; C2-C4-C5-C6 -66°; C7-C8-C9-Cl10 178° | 0.41 |
| 4 | O1-C2-O3-H12 0°; O1-C2-C4-C5 9°; C2-C4-C5-C6 -175°; C7-C8-C9-Cl10 63° | 0.46 |
| 5 | O1-C2-O3-H12 -1°; O1-C2-C4-C5 -10°; C2-C4-C5-C6 -67°; C7-C8-C9-Cl10 64° | 0.66 |

CC/N=C\C(C)C

| conformer | shape | relative energy (kcal/mol) |
| --- | --- | --- |
| 1 | C1-C2-N3-C4 92°; N3-C4-C5-C6 105° | 0.00 |
| 2 | C1-C2-N3-C4 180°; N3-C4-C5-C6 119° | 0.23 |
| 3 | C1-C2-N3-C4 111°; N3-C4-C5-C6 -59° | 3.27 |

c1cncc(OC[C@@H]2CCO[C@@H]3CC[C@@H]23)c1

| conformer | shape | relative energy (kcal/mol) |
| --- | --- | --- |
| 1 | C4-C5-O6-C7 -179°; C5-O6-C7-C8 179°; O6-C7-C8-C9 -63°; C7 on C8 equatorial; C13 on C12 equatorial; C14 on C15 equatorial | 0.00 |
| 2 | C4-C5-O6-C7 -1°; C5-O6-C7-C8 -179°; O6-C7-C8-C9 -63°; C7 on C8 equatorial; C13 on C12 equatorial; C14 on C15 equatorial | 0.02 |
| 3 | C4-C5-O6-C7 2°; C5-O6-C7-C8 -180°; O6-C7-C8-C9 -179°; C7 on C8 equatorial; C13 on C12 equatorial; C14 on C15 equatorial | 0.12 |
| 4 | C4-C5-O6-C7 -1°; C5-O6-C7-C8 180°; O6-C7-C8-C9 61°; C7 on C8 equatorial; C13 on C12 equatorial; C14 on C15 equatorial | 0.42 |
| 5 | C4-C5-O6-C7 3°; C5-O6-C7-C8 98°; O6-C7-C8-C9 -67°; C7 on C8 equatorial; C13 on C12 equatorial; C14 on C15 equatorial | 2.62 |

c1cncc(OC[C@@H]2CCO[C@H]3CC[C@H]23)c1

| conformer | shape | relative energy (kcal/mol) |
| --- | --- | --- |
| 1 | C4-C5-O6-C7 0°; C5-O6-C7-C8 179°; O6-C7-C8-C9 -66°; C7 on C8 axial; C13 on C12 equatorial; C14 on C15 equatorial | 0.00 |
| 2 | C4-C5-O6-C7 -2°; C5-O6-C7-C8 -178°; O6-C7-C8-C9 -175°; C7 on C8 axial; C13 on C12 equatorial; C14 on C15 equatorial | 0.02 |
| 3 | C4-C5-O6-C7 179°; C5-O6-C7-C8 179°; O6-C7-C8-C9 -66°; C7 on C8 axial; C13 on C12 equatorial; C14 on C15 equatorial | 0.03 |
| 4 | C4-C5-O6-C7 180°; C5-O6-C7-C8 -79°; O6-C7-C8-C9 -66°; C7 on C8 axial; C13 on C12 equatorial; C14 on C15 equatorial | 1.05 |
| 5 | C4-C5-O6-C7 -176°; C5-O6-C7-C8 77°; O6-C7-C8-C9 -177°; C7 on C8 axial; C13 on C12 equatorial; C14 on C15 equatorial | 1.12 |

ONc1ncns1

| conformer | shape | relative energy (kcal/mol) |
| --- | --- | --- |
| 1 | H8-O1-N2-C3 123°; O1-N2-C3-N4 160° | 0.00 |
| 2 | H8-O1-N2-C3 5°; O1-N2-C3-N4 -14°; hydrogen bond O1-H···N4 2.01 Å | 2.92 |

O=CCc1cccc([C@@H]2CO2)c1

| conformer | shape | relative energy (kcal/mol) |
| --- | --- | --- |
| 1 | O1-C2-C3-C4 120°; C2-C3-C4-C5 -72°; C7-C8-C9-C10 -130° | 0.00 |
| 2 | O1-C2-C3-C4 -123°; C2-C3-C4-C5 86°; C7-C8-C9-C10 -128° | 0.03 |
| 3 | O1-C2-C3-C4 -122°; C2-C3-C4-C5 -94°; C7-C8-C9-C10 49° | 0.10 |
| 4 | O1-C2-C3-C4 118°; C2-C3-C4-C5 113°; C7-C8-C9-C10 50° | 0.10 |
| 5 | O1-C2-C3-C4 -130°; C2-C3-C4-C5 -86°; C7-C8-C9-C10 -127° | 0.35 |